Conformers, computed (isolated molecules, atoms numbered as in the SMILES, hydrogens last, ±0.004 eV)

**C=C(C)C(O)(O)CBr**

| conformer | shape | ΔE (eV) |
| --- | --- | --- |
| 1 | C1-C2-C4-O5 21°; C2-C4-O5-H14 63°; C2-C4-O6-H15 172°; C2-C4-C7-Br8 -170° | 0.000 |
| 2 | C1-C2-C4-O5 -125°; C2-C4-O5-H14 65°; C2-C4-O6-H15 173°; C2-C4-C7-Br8 -174° | 0.034 |
| 3 | C1-C2-C4-O5 22°; C2-C4-O5-H14 -167°; C2-C4-O6-H15 170°; C2-C4-C7-Br8 -177° | 0.054 |
| 4 | C1-C2-C4-O5 -7°; C2-C4-O5-H14 176°; C2-C4-O6-H15 -54°; C2-C4-C7-Br8 59° | 0.096 |
| 5 | C1-C2-C4-O5 128°; C2-C4-O5-H14 -174°; C2-C4-O6-H15 -67°; C2-C4-C7-Br8 173° | 0.107 |

**C=C(C)C(O)(O)CC(=O)OC**

| conformer | shape | ΔE (eV) |
| --- | --- | --- |
| 1 | C1-C2-C4-O5 17°; C2-C4-O5-H17 67°; C2-C4-O6-H18 168°; C2-C4-C7-C8 -177°; C4-C7-C8-O9 39°; hydrogen bond O6-H···O9 1.91 Å | 0.000 |
| 2 | C1-C2-C4-O5 125°; C2-C4-O5-H17 -169°; C2-C4-O6-H18 -75°; C2-C4-C7-C8 179°; C4-C7-C8-O9 -42°; hydrogen bond O5-H···O9 1.89 Å | 0.068 |
| 3 | C1-C2-C4-O5 -16°; C2-C4-O5-H17 -62°; C2-C4-O6-H18 -170°; C2-C4-C7-C8 -173°; C4-C7-C8-O9 130° | 0.093 |
| 4 | C1-C2-C4-O5 -3°; C2-C4-O5-H17 -79°; C2-C4-O6-H18 -68°; C2-C4-C7-C8 63°; C4-C7-C8-O9 43°; hydrogen bond O5-H···O9 1.96 Å | 0.098 |
| 5 | C1-C2-C4-O5 -139°; C2-C4-O5-H17 177°; C2-C4-O6-H18 177°; C2-C4-C7-C8 177°; C4-C7-C8-O9 8°; hydrogen bond O5-H···O9 2.22 Å; hydrogen bond O6-H···O9 2.11 Å | 0.098 |

**C=C(C)C(O)(O)CCC#N**

| conformer | shape | ΔE (eV) |
| --- | --- | --- |
| 1 | C1-C2-C4-O5 16°; C2-C4-O5-H16 60°; C2-C4-O6-H17 178°; C2-C4-C7-C8 166°; C4-C7-C8-C9 59° | 0.000 |
| 2 | C1-C2-C4-O5 118°; C2-C4-O5-H16 -55°; C2-C4-O6-H17 172°; C2-C4-C7-C8 59°; C4-C7-C8-C9 177° | 0.015 |
| 3 | C1-C2-C4-O5 134°; C2-C4-O5-H16 -177°; C2-C4-O6-H17 52°; C2-C4-C7-C8 58°; C4-C7-C8-C9 -84° | 0.023 |
| 4 | C1-C2-C4-O5 -11°; C2-C4-O5-H16 178°; C2-C4-O6-H17 64°; C2-C4-C7-C8 162°; C4-C7-C8-C9 59° | 0.027 |
| 5 | C1-C2-C4-O5 122°; C2-C4-O5-H16 -60°; C2-C4-O6-H17 -175°; C2-C4-C7-C8 66°; C4-C7-C8-C9 79° | 0.049 |